## Computed dissociation curves (isolated molecules, molecules kept rigid in the shapes that they have in contact, zero with the same shapes far apart, ±0.4 kJ/mol)

### Nc1ccccc1 and NO, N···N

| distance (Å) | interaction energy (kJ/mol) |
| --- | --- |
| 2.71 | -11 |
| 2.91 | -24 |
| 3.11 | -27 |
| 3.31 | -25 |
| 3.51 | -22 |
| 3.81 | -17 |
| 4.11 | -12 |
| 4.61 | -8 |
| 5.11 | -5 |
| 6.11 | -2 |
| 7.11 | -1 |
| 9.11 | 0 |

### CO and c1ccc2ccccc2c1, C···C

| distance (Å) | interaction energy (kJ/mol) |
| --- | --- |
| 3.04 | -9 |
| 3.24 | -18 |
| 3.44 | -21 |
| 3.64 | -19 |
| 3.84 | -17 |
| 4.14 | -13 |
| 4.44 | -10 |
| 4.94 | -6 |
| 5.44 | -4 |
| 6.44 | -2 |
| 7.44 | -1 |
| 9.44 | 0 |

### [Br-] and S=C=S, Br···S

| distance (Å) | interaction energy (kJ/mol) |
| --- | --- |
| 2.82 | -27 |
| 3.02 | -36 |
| 3.22 | -39 |
| 3.42 | -37 |
| 3.62 | -34 |
| 3.92 | -28 |
| 4.22 | -23 |
| 4.72 | -16 |
| 5.22 | -11 |
| 6.22 | -5 |
| 7.22 | -3 |
| 9.22 | -2 |

### c1ccccc1 and Oc1ccccc1, C···H

| distance (Å) | interaction energy (kJ/mol) |
| --- | --- |
| 2.03 | -11 |
| 2.23 | -20 |
| 2.43 | -22 |
| 2.63 | -21 |
| 2.83 | -18 |
| 3.13 | -14 |
| 3.43 | -11 |
| 3.93 | -7 |
| 4.43 | -5 |
| 5.43 | -2 |
| 6.43 | -1 |
| 8.43 | 0 |

### Br[C@@H]1CCCO1 and CCO, Br···C

| distance (Å) | interaction energy (kJ/mol) |
| --- | --- |
| 3.55 | -13 |
| 3.75 | -24 |
| 3.95 | -27 |
| 4.15 | -25 |
| 4.35 | -22 |
| 4.65 | -17 |
| 4.95 | -13 |
| 5.45 | -8 |
| 5.95 | -5 |
| 6.95 | -2 |
| 7.95 | -1 |
| 9.95 | 0 |

### c1ccccc1 and BrBr, C···Br

| distance (Å) | interaction energy (kJ/mol) |
| --- | --- |
| 2.73 | -7 |
| 2.93 | -15 |
| 3.13 | -17 |
| 3.33 | -16 |
| 3.53 | -14 |
| 3.83 | -11 |
| 4.13 | -8 |
| 4.63 | -5 |
| 5.13 | -3 |
| 6.13 | -1 |
| 7.13 | 0 |
| 9.13 | 0 |